## Vibrations, computed (gas phase, harmonic)

### C#C[C@H]1C[C@@]2(C#N)NC[C@H](NCC(F)(F)F)[C@H]2[C@H]1C=O, C13H14F3N3O

Harmonic vibrations (cm^-1): 27, 37, 50, 76, 82, 94, 102, 134, 154, 158, 191, 204, 225, 235, 274, 281, 357, 372, 376, 402, 443, 466, 503, 504, 534, 541, 561, 576, 591, 631, 640, 650, 667, 684, 746, 754, 818, 838, 851, 878, 892, 898, 921, 962, 992, 1013, 1044, 1061, 1066, 1086, 1092, 1125, 1147, 1154, 1188, 1193, 1208, 1213, 1226, 1242, 1257, 1268, 1286, 1300, 1316, 1324, 1342, 1351, 1352, 1377, 1384, 1412, 1420, 1426, 1453, 1478, 1483, 1525, 1533, 1773, 2173, 2271, 2948, 2975, 3004, 3038, 3059, 3070, 3071, 3101, 3110, 3125, 3134, 3460, 3530, 3550
Zero-point energy: 688 kJ/mol
Entropy at 298.15 K (vibrations below 60 cm^-1 counted as 60): 579.7 J/(mol K)
Rotational constants (GHz): 0.533, 0.252, 0.221

### C#C[C@H]1C[C@]2(Cl)C[C@H](OC(F)(F)F)C[C@@H]2[C@@H](C)N1, C12H15ClF3NO

Harmonic vibrations (cm^-1): 16, 34, 51, 84, 114, 116, 138, 173, 199, 213, 228, 265, 288, 307, 318, 343, 385, 393, 416, 438, 449, 482, 494, 538, 556, 582, 635, 650, 663, 671, 681, 699, 742, 768, 811, 862, 882, 891, 917, 936, 959, 998, 1017, 1036, 1047, 1074, 1091, 1121, 1124, 1142, 1174, 1185, 1192, 1204, 1209, 1241, 1269, 1275, 1284, 1300, 1302, 1317, 1326, 1331, 1355, 1365, 1371, 1390, 1392, 1417, 1425, 1478, 1482, 1489, 1492, 1506, 1509, 2180, 3010, 3030, 3037, 3051, 3059, 3065, 3086, 3104, 3110, 3115, 3134, 3138, 3142, 3463, 3493
Zero-point energy: 685 kJ/mol
Entropy at 298.15 K (vibrations below 60 cm^-1 counted as 60): 547.5 J/(mol K)
Rotational constants (GHz): 0.630, 0.212, 0.194

### C#C[C@H]1C[C@]2(Cl)C[C@@H](OC(F)(F)F)C[C@H]2[C@H](C)N1, C12H15ClF3NO

Harmonic vibrations (cm^-1): 32, 35, 64, 83, 106, 137, 145, 165, 185, 236, 238, 254, 262, 304, 330, 369, 388, 406, 415, 441, 478, 500, 516, 553, 580, 594, 622, 635, 637, 666, 669, 698, 732, 805, 813, 832, 850, 916, 919, 934, 952, 992, 1024, 1038, 1058, 1074, 1095, 1116, 1127, 1163, 1172, 1175, 1181, 1186, 1215, 1232, 1271, 1273, 1295, 1300, 1312, 1325, 1333, 1345, 1356, 1364, 1376, 1388, 1414, 1425, 1430, 1470, 1478, 1482, 1498, 1506, 1513, 2161, 2984, 2998, 3035, 3042, 3051, 3054, 3077, 3095, 3110, 3113, 3122, 3133, 3146, 3461, 3521
Zero-point energy: 685 kJ/mol
Entropy at 298.15 K (vibrations below 60 cm^-1 counted as 60): 544.1 J/(mol K)
Rotational constants (GHz): 0.812, 0.211, 0.192

### C#C[C@H]1C[C@]2(Cl)C[C@@H](OC(F)(F)F)C[C@@H]2[C@@H](C)N1, C12H15ClF3NO

Harmonic vibrations (cm^-1): 22, 35, 54, 84, 111, 116, 140, 173, 212, 225, 228, 233, 280, 325, 331, 360, 385, 401, 416, 436, 446, 474, 494, 544, 562, 589, 634, 650, 658, 672, 690, 712, 721, 789, 843, 852, 875, 910, 919, 926, 958, 1001, 1011, 1025, 1057, 1082, 1095, 1115, 1124, 1149, 1176, 1178, 1182, 1200, 1227, 1240, 1273, 1275, 1283, 1305, 1316, 1325, 1328, 1338, 1344, 1367, 1370, 1388, 1410, 1418, 1433, 1475, 1478, 1482, 1494, 1507, 1510, 2180, 2907, 2938, 3041, 3064, 3066, 3080, 3087, 3092, 3115, 3121, 3132, 3139, 3143, 3462, 3525
Zero-point energy: 685 kJ/mol
Entropy at 298.15 K (vibrations below 60 cm^-1 counted as 60): 546.6 J/(mol K)
Rotational constants (GHz): 0.641, 0.206, 0.198

### C#C[C@H]1C[C@]2(Cl)CCCC[C@H]12, C10H13Cl

Harmonic vibrations (cm^-1): 80, 115, 134, 169, 238, 261, 329, 345, 365, 405, 451, 484, 504, 541, 620, 645, 648, 684, 779, 826, 838, 884, 903, 937, 961, 983, 1001, 1058, 1066, 1082, 1104, 1108, 1150, 1181, 1200, 1220, 1235, 1258, 1274, 1306, 1310, 1349, 1370, 1386, 1388, 1389, 1410, 1483, 1487, 1493, 1496, 1506, 2171, 3020, 3025, 3028, 3036, 3071, 3074, 3079, 3084, 3086, 3089, 3097, 3149, 3464
Zero-point energy: 538 kJ/mol
Entropy at 298.15 K (vibrations below 60 cm^-1 counted as 60): 412.6 J/(mol K)
Rotational constants (GHz): 1.323, 0.791, 0.604

### C#C[C@H]1C[C@@]2(Cl)CCCC[C@@H]12, C10H13Cl

Harmonic vibrations (cm^-1): 87, 122, 146, 180, 222, 300, 320, 334, 359, 399, 435, 489, 516, 532, 636, 645, 652, 686, 773, 796, 828, 885, 916, 928, 969, 985, 998, 1029, 1067, 1083, 1101, 1128, 1151, 1167, 1203, 1228, 1242, 1248, 1290, 1293, 1316, 1344, 1358, 1374, 1380, 1387, 1392, 1479, 1485, 1495, 1499, 1510, 2168, 3023, 3030, 3039, 3040, 3073, 3082, 3084, 3084, 3092, 3095, 3102, 3148, 3462
Zero-point energy: 538 kJ/mol
Entropy at 298.15 K (vibrations below 60 cm^-1 counted as 60): 410.4 J/(mol K)
Rotational constants (GHz): 1.229, 0.884, 0.602